Conformers of CC[C@@H]1CC[C@H]1CO, calculated (isolated molecules, atoms numbered as in the SMILES, hydrogens last, machine-learned potential, ±0.4 kJ/mol):

conformer  shape                                                  ΔE (kJ/mol)
1          C1-C2-C3-C4 -67°; C5-C6-C7-O8 -70°; C6-C7-O8-H22 58°   0.0
2          C1-C2-C3-C4 -68°; C5-C6-C7-O8 53°; C6-C7-O8-H22 -180°  0.2
3          C1-C2-C3-C4 173°; C5-C6-C7-O8 55°; C6-C7-O8-H22 -178°  0.7
4          C1-C2-C3-C4 -74°; C5-C6-C7-O8 168°; C6-C7-O8-H22 61°   3.7
5          C1-C2-C3-C4 -74°; C5-C6-C7-O8 -74°; C6-C7-O8-H22 58°   3.9